**Computed electron affinities of radicals (gas phase, 298.15 K, machine-learned potential, ±0.5 kcal/mol)**

radical	anion	electron affinity (kcal/mol)
CC(=O)c1ccccc1[S]	CC(=O)c1ccccc1[S-]	62.1